**Proton affinities (calculated, isolated molecules, 298.15 K, from a machine-learned potential, ±0.6 kcal/mol)**

OB(O)C=C(O)Cc1ccc(F)cc1:

ion formed: atom, proton affinity (kcal/mol)
OB([OH2+])C=C(O)Cc1ccc(F)cc1: O, 196.8
OB(O)C=C([OH2+])Cc1ccc(F)cc1: O, 196.2

OB(O)CC(O)=Cc1ccc(C(F)(F)F)cc1:

OB(O)CC([OH2+])=Cc1ccc(C(F)(F)F)cc1: O, 194.3
OB([OH2+])CC(O)=Cc1ccc(C(F)(F)F)cc1: O, 180.8

OC(=CC(F)(F)F)C[SiH3]:

[OH2+]C(=CC(F)(F)F)C[SiH3]: O, 171.4

OC(=CC(F)(F)F)Cc1ccccc1:

[OH2+]C(=CC(F)(F)F)Cc1ccccc1: O, 180.0

OC(=CC(F)F)Cc1cccs1:

[OH2+]C(=CC(F)F)Cc1cccs1: O, 185.3

OC(=CC1CC1)Cc1ccc(Cl)cc1:

[OH2+]C(=CC1CC1)Cc1ccc(Cl)cc1: O, 191.6